Geometry (computed, gas phase, Å, at the energy minimum)

20
C7H8F3NO
H -0.2766 -1.5068 1.9432
C 0.4396 -0.9720 0.0014
H 1.3176 -0.7239 1.9704
H 0.6368 -2.0083 -0.2601
O 1.5325 -0.1470 -0.4712
C 0.3401 -0.7271 1.4973
C -2.6868 2.5327 -0.2324
F 3.0999 0.2638 -1.8925
H 0.3105 1.4365 1.3730
H -1.5936 -1.2666 -0.6863
C 2.2003 -0.6276 -1.5229
H -0.8839 0.7814 2.5120
H -0.7383 0.0524 -1.5041
C -0.8826 -0.4510 -0.5500
F 2.8363 -1.7736 -1.2444
H -3.2596 3.3775 -0.5183
C -2.0534 1.5611 0.1045
N -1.3648 0.4752 0.4865
C -0.3793 0.6102 1.5643
F 1.4054 -0.8869 -2.5702

Structure: C#CN1CC[C@H](OC(F)(F)F)C1

26
C6H13F2N3OS
H 1.3205 -1.6417 -1.8966
C 0.3387 -0.0839 -0.7740
C 1.2647 0.2783 2.0803
O -2.7406 -0.4350 1.2901
H 1.0732 -2.0465 -0.2115
C -0.2180 0.4907 -2.0754
H 2.3050 0.5621 -1.4108
N -0.8962 1.4839 0.6947
H -2.6148 -1.0839 1.9851
S 2.6127 0.0647 0.8697
F -0.3930 1.8404 -2.0394
H -1.2752 1.9171 -0.1344
H 1.4589 1.7341 -0.3911
H -1.5956 1.5244 1.4256
C -0.5894 0.0919 0.4784
H 1.0730 1.3402 2.1996
H -0.2953 -2.0947 -1.3277
N -1.7492 -0.8094 0.3242
F -1.4379 -0.0353 -2.3937
C 0.6146 -1.5615 -1.0677
H 0.1683 -1.3794 1.6439
H -2.2070 -0.5959 -0.5530
N 0.0389 -0.3784 1.7081
C 1.6616 0.6758 -0.5364
H 1.6281 -0.1327 3.0187
H 0.4539 0.2746 -2.9066

Structure: C[C@]1(C(F)F)CSCN[C@]1(N)NO

26
C6H13F2N3OS
C -0.8060 -0.1944 0.4091
H 0.5188 -0.9243 1.9666
H -0.7656 0.7936 -2.1964
H 3.1025 -0.8250 -1.1275
H -1.8778 -1.6688 -0.7972
N -0.2819 -0.0711 -1.9892
H 2.4057 0.6912 0.9363
H -1.4433 1.8552 0.1452
N 0.9210 1.3157 -0.4661
C 0.3070 0.0091 -0.6637
H 2.1401 2.4429 0.7834
S 0.5360 1.4605 2.1951
F -0.6823 -2.5957 0.4982
C -0.2184 -0.1372 1.8259
H 0.4663 -0.1672 -2.6653
H -2.4674 0.6730 -0.6911
H 0.8907 -1.9421 -0.7183
H -1.0156 -0.2737 2.5550
N 1.3195 -1.0468 -0.5165
F -2.5459 -1.6429 1.0824
O 2.2635 -0.8729 -1.5903
C 1.6535 1.4700 0.7828
C -1.5034 -1.5384 0.2148
C -1.8917 0.8699 0.2138
H 1.5530 1.4656 -1.2440
H -2.5783 0.8536 1.0569

Structure: C[C@]1(C(F)F)CSCN[C@@]1(N)NO

21
C7H7N3O3S
H 2.0490 0.9590 -2.0938
H 2.0940 1.0614 2.0416
H 0.8806 2.3354 2.0515
C -2.5307 -1.8317 1.6269
C -1.5135 -0.9950 1.0398
O -0.6127 1.3936 -2.8777
N 0.4335 0.6051 0.0286
O -0.6022 -1.0765 -3.1588
C 0.1894 0.4766 1.3399
C 1.0496 1.2777 2.2754
H 1.8453 0.3175 -3.7536
C -0.3377 -0.1067 -0.7749
C -1.3454 -0.9559 -0.3358
H 0.0151 0.4398 3.6609
O 0.7951 1.0049 3.6238
H 2.0662 -0.8160 -2.3885
S -0.0902 0.1076 -2.5392
C 1.6610 0.1437 -2.6956
N -0.7543 -0.2840 1.8823
H -1.9397 -1.5403 -1.0206
N -3.3524 -2.5162 2.0676

Structure: CS(=O)(=O)c1cc(C#N)nc(CO)n1

14
C4H5N3O2
O 2.9266 0.4217 -1.4825
C 1.0501 -0.1406 -0.1307
C -2.2709 0.8072 -0.4051
C -0.6682 -0.5579 0.9803
O 3.2347 -0.9313 0.2641
H 2.6566 -1.2988 0.9490
H -2.2227 1.8911 -0.3708
H -1.3903 -0.9126 1.6949
H -2.5332 0.4848 -1.4080
N 0.6212 -0.8330 0.9581
N 0.1100 0.5346 -0.7693
N -0.9848 0.2540 -0.0418
H -3.0104 0.4473 0.3039
C 2.4814 -0.1666 -0.5422

Structure: Cn1cnc(C(=O)O)n1

29
C12H16O
H 0.9315 2.2551 -4.5606
H -2.2372 1.7050 -2.7512
C -1.4291 1.0447 -0.8786
H 1.9650 -1.4677 2.9871
H -1.1125 -1.8022 3.0551
H 1.1397 -3.6011 1.9595
O -1.0379 -1.9463 0.3661
H 0.9565 -1.7789 4.4690
C -0.0933 -1.2864 1.1965
C 0.5827 -3.1961 2.7914
H 0.9194 -1.4361 0.7959
C -0.1061 1.9299 -2.7069
C -0.0086 2.5257 -4.0829
H 0.1350 -3.9310 3.4417
C 1.0735 -1.9132 3.4051
H -2.3980 0.7775 -0.4756
C 0.9448 1.2142 -0.6435
H -1.0589 -1.4840 -0.4772
H 2.0033 2.0121 -2.3250
H 1.8447 1.0779 -0.0565
C -1.3375 1.5713 -2.1643
C 1.0342 1.7426 -1.9245
H -1.3644 0.3628 1.6876
H -0.0565 3.6144 -4.0402
C -0.3709 0.2174 1.2596
C -0.1619 -1.9189 2.5514
C -0.2895 0.8568 -0.0976
H -0.8246 2.1831 -4.7165
H 0.3565 0.6713 1.9350

Structure: Cc1ccc(C[C@H](O)C2CC2)cc1